**Calculated reaction enthalpies from bond strengths (gas phase, 298.15 K, bond dissociation enthalpies in kcal/mol, ±0.6 kcal/mol)**

COC(=O)C(=O)CCC(=O)CCO + chloromethane, CCl -> methane, C + COC(=O)C(=O)CCC(=O)C(Cl)CO
Broken: H-C in COC(=O)C(=O)CCC(=O)CCO 94.3, C-Cl in chloromethane, CCl 83.6
Formed: H-C in methane, C 104.7, C-Cl in COC(=O)C(=O)CCC(=O)C(Cl)CO 77.5
ΔH = 177.9 - 182.2 = -4.3 kcal/mol

COC(=O)C(=O)CCC(=O)Oc1ccccc1 + water, O -> COC(=O)C(=O)O + CCC(=O)Oc1ccccc1
Broken: C-C in COC(=O)C(=O)CCC(=O)Oc1ccccc1 86.8, O-H in water, O 118.6
Formed: C-O in COC(=O)C(=O)O 108.1, C-H in CCC(=O)Oc1ccccc1 101.9
ΔH = 205.4 - 210.0 = -4.6 kcal/mol

COC(=O)CCC(=O)C1CO1 + hydrogen sulfide, S -> O=C(S)C1CO1 + CCC(=O)OC
Broken: C-C in COC(=O)CCC(=O)C1CO1 88.6, S-H in hydrogen sulfide, S 90.9
Formed: C-S in O=C(S)C1CO1 76.4, C-H in CCC(=O)OC 101.8
ΔH = 179.5 - 178.2 = 1.3 kcal/mol